## Conformers, calculated (isolated molecules, atoms numbered as in the SMILES, hydrogens last, ±0.4 kJ/mol)

### NC(=O)[C@H]1CC[C@@H](OCCSc2c[nH]nn2)N1

conformer: shape | ΔE (kJ/mol)
1: H18-N1-C2-O3 157°; N1-C2-C4-C5 46°; C6-C7-O8-C9 -176°; C7-O8-C9-C10 -160°; O8-C9-C10-S11 -60° | 0.0
2: H18-N1-C2-O3 -14°; N1-C2-C4-C5 -86°; C6-C7-O8-C9 -89°; C7-O8-C9-C10 -87°; O8-C9-C10-S11 -67°; hydrogen bond N1-H···O8 1.98 Å | 0.7
3: H18-N1-C2-O3 -175°; N1-C2-C4-C5 -117°; C6-C7-O8-C9 -77°; C7-O8-C9-C10 -78°; O8-C9-C10-S11 -61° | 6.3
4: H18-N1-C2-O3 -7°; N1-C2-C4-C5 -89°; C6-C7-O8-C9 87°; C7-O8-C9-C10 -72°; O8-C9-C10-S11 -165°; hydrogen bond N1-H···N16 2.17 Å | 12.8
5: H18-N1-C2-O3 -7°; N1-C2-C4-C5 -102°; C6-C7-O8-C9 -76°; C7-O8-C9-C10 176°; O8-C9-C10-S11 -61°; hydrogen bond N1-H···O8 1.97 Å | 15.8

### NC(=O)[C@H]1CC[C@H](S(=O)(=O)Nc2n[nH]nc2C=O)CC[C@H]1F

1: H23-N1-C2-O3 7°; N1-C2-C4-C5 -166°; C6-C7-S8-O9 54°; C7-S8-N11-C12 -81°; S8-N11-C12-N13 36°; hydrogen bond N11-H···O18 2.25 Å | 0.0
2: H23-N1-C2-O3 4°; N1-C2-C4-C5 -169°; C6-C7-S8-O9 -59°; C7-S8-N11-C12 -102°; S8-N11-C12-N13 35°; hydrogen bond N11-H···O18 2.18 Å | 2.2
3: H23-N1-C2-O3 -165°; N1-C2-C4-C5 110°; C6-C7-S8-O9 -75°; C7-S8-N11-C12 -81°; S8-N11-C12-N13 36°; hydrogen bond N11-H···O18 2.24 Å | 5.2
4: H23-N1-C2-O3 -174°; N1-C2-C4-C5 166°; C6-C7-S8-O9 53°; C7-S8-N11-C12 -81°; S8-N11-C12-N13 34°; hydrogen bond N11-H···O18 2.23 Å | 7.6
5: H23-N1-C2-O3 -10°; N1-C2-C4-C5 126°; C6-C7-S8-O9 177°; C7-S8-N11-C12 -103°; S8-N11-C12-N13 41°; hydrogen bond N11-H···O18 2.18 Å | 7.9

### NC(=O)[C@H]1CC[C@H](S(=O)(=O)Nc2n[nH]nc2C=O)CC[C@@H]1F

1: H23-N1-C2-O3 -6°; N1-C2-C4-C5 176°; C6-C7-S8-O9 46°; C7-S8-N11-C12 -102°; S8-N11-C12-N13 39°; hydrogen bond N11-H···O18 2.18 Å | 0.0
2: H23-N1-C2-O3 -175°; N1-C2-C4-C5 71°; C6-C7-S8-O9 64°; C7-S8-N11-C12 -78°; S8-N11-C12-N13 30°; hydrogen bond N11-H···O18 2.24 Å | 1.1
3: H23-N1-C2-O3 -12°; N1-C2-C4-C5 148°; C6-C7-S8-O9 -70°; C7-S8-N11-C12 104°; S8-N11-C12-N13 -41°; hydrogen bond N11-H···O18 2.18 Å | 1.7
4: H23-N1-C2-O3 -167°; N1-C2-C4-C5 114°; C6-C7-S8-O9 -73°; C7-S8-N11-C12 106°; S8-N11-C12-N13 -43°; hydrogen bond N11-H···O18 2.18 Å | 5.1
5: H23-N1-C2-O3 178°; N1-C2-C4-C5 -177°; C6-C7-S8-O9 -57°; C7-S8-N11-C12 76°; S8-N11-C12-N13 -28°; hydrogen bond N11-H···O18 2.24 Å | 7.5

### NC(=O)[C@H]1CC[C@@H](S(=O)(=O)Nc2n[nH]nc2C=O)CC[C@@H]1F

1: H23-N1-C2-O3 -13°; N1-C2-C4-C5 137°; C6-C7-S8-O9 -170°; C7-S8-N11-C12 -78°; S8-N11-C12-N13 31°; hydrogen bond N11-H···O18 2.24 Å | 0.0
2: H23-N1-C2-O3 -6°; N1-C2-C4-C5 58°; C6-C7-S8-O9 80°; C7-S8-N11-C12 80°; S8-N11-C12-N13 -32°; hydrogen bond N11-H···O18 2.24 Å | 0.8
3: H23-N1-C2-O3 -1°; N1-C2-C4-C5 13°; C6-C7-S8-O9 70°; C7-S8-N11-C12 79°; S8-N11-C12-N13 -32°; hydrogen bond N11-H···O18 2.24 Å | 6.4
4: H23-N1-C2-O3 -7°; N1-C2-C4-C5 -132°; C6-C7-S8-O9 80°; C7-S8-N11-C12 82°; S8-N11-C12-N13 -34°; hydrogen bond N11-H···O18 2.23 Å | 7.2
5: H23-N1-C2-O3 163°; N1-C2-C4-C5 -174°; C6-C7-S8-O9 -167°; C7-S8-N11-C12 -77°; S8-N11-C12-N13 30°; hydrogen bond N11-H···O18 2.26 Å | 7.3

### NC(=O)[C@@H]1CC[C@@H](S(N)(=O)=O)CC1

1: H14-N1-C2-O3 -2°; N1-C2-C4-C5 -116°; C6-C7-S8-N9 -175°; C7-S8-N9-H22 116°; C2 on C4 equatorial; S8 on C7 equatorial | 0.0
2: H14-N1-C2-O3 179°; N1-C2-C4-C5 -118°; C6-C7-S8-N9 63°; C7-S8-N9-H22 -118°; C2 on C4 equatorial; S8 on C7 equatorial | 0.9
3: H14-N1-C2-O3 -171°; N1-C2-C4-C5 66°; C6-C7-S8-N9 -61°; C7-S8-N9-H22 116°; C2 on C4 equatorial; S8 on C7 equatorial | 8.4
4: H14-N1-C2-O3 179°; N1-C2-C4-C5 -140°; C6-C7-S8-N9 -172°; C7-S8-N9-H22 112° | 19.3

### NC(=O)[C@H]1CC[C@H](S(N)(=O)=O)C[C@H]1N

1: H15-N1-C2-O3 2°; N1-C2-C4-C5 65°; C6-C7-S8-N9 175°; C7-S8-N9-H23 121°; C12-C13-N14-H28 -57°; C2 on C4 equatorial; S8 on C7 equatorial; N14 on C13 axial; hydrogen bond N14-H···O3 2.15 Å | 0.0
2: H15-N1-C2-O3 -1°; N1-C2-C4-C5 60°; C6-C7-S8-N9 62°; C7-S8-N9-H23 115°; C12-C13-N14-H28 -173°; C2 on C4 equatorial; S8 on C7 equatorial; N14 on C13 axial; hydrogen bond N14-H···O3 2.18 Å | 0.0
3: H15-N1-C2-O3 -6°; N1-C2-C4-C5 63°; C6-C7-S8-N9 176°; C7-S8-N9-H23 116°; C12-C13-N14-H28 -178°; C2 on C4 equatorial; S8 on C7 equatorial; N14 on C13 axial; hydrogen bond N14-H···O3 2.19 Å | 8.9
4: H15-N1-C2-O3 -169°; N1-C2-C4-C5 63°; C6-C7-S8-N9 62°; C7-S8-N9-H23 116°; C12-C13-N14-H28 -178°; C2 on C4 equatorial; S8 on C7 equatorial; N14 on C13 axial; hydrogen bond N14-H···O3 2.19 Å | 11.0
5: H15-N1-C2-O3 -9°; N1-C2-C4-C5 -177°; C6-C7-S8-N9 64°; C7-S8-N9-H23 111°; C12-C13-N14-H28 -162°; hydrogen bond N1-H···N14 2.03 Å | 13.9